# Tautomeric equilibria (calculated, isolated molecules, 298.15 K, from a machine-learned potential, ±0.02 eV)

| tautomer A | tautomer B | ΔH (A to B) (eV) | ΔG (A to B) (eV) |
| --- | --- | --- | --- |
| CS(=O)(=O)C(N)C(=O)OCC(N)=O | CS(=O)(=O)C(N)=C(O)OCC(=N)O | 1.395 | 1.381 |
| CS(=O)(=O)C(N)C(=O)OCC(N)=O | CS(=O)(=O)C(N)=C(O)OC=C(N)O | 1.960 | 1.936 |
| CS(=O)(=O)C(N)C(=O)OCC(N)=O | CS(=O)(=O)C(N)C(=O)OC=C(N)O | 1.133 | 1.114 |
| CS(=O)(=O)C(N)C(=O)OCC(N)=O | CS(=O)(=O)C(=N)C(O)OC=C(N)O | 2.174 | 2.162 |
| O=C(NCC1CC1)OCC1CC1 | OC(=NCC1CC1)OCC1CC1 | 0.845 | 0.853 |